Reaction thermochemistry (computed, isolated molecules, 298.15 K, machine-learned potential, ±0.03 eV)

reaction	type	reaction enthalpy (eV)
COC(=O)C1CCN(F)C1 + chlorine, ClCl -> O=C(OCCl)C1CCN(F)C1 + hydrogen chloride, Cl	chlorination of a saturated carbon	-1.231